Calculated conformers of C=CNC(=S)NCc1ccccc1 (isolated molecules, atoms numbered as in the SMILES, hydrogens last, machine-learned potential, ±0.004 eV)

conformer	shape	ΔE (eV)
1	C1-C2-N3-C4 -174°; C2-N3-C4-S5 0°; N3-C4-N6-C7 14°; C4-N6-C7-C8 -73°; N6-C7-C8-C9 -34°	0.000
2	C1-C2-N3-C4 169°; C2-N3-C4-S5 170°; N3-C4-N6-C7 -177°; C4-N6-C7-C8 104°; N6-C7-C8-C9 -61°	0.037
3	C1-C2-N3-C4 170°; C2-N3-C4-S5 170°; N3-C4-N6-C7 -178°; C4-N6-C7-C8 -173°; N6-C7-C8-C9 -104°	0.040
4	C1-C2-N3-C4 -177°; C2-N3-C4-S5 0°; N3-C4-N6-C7 177°; C4-N6-C7-C8 177°; N6-C7-C8-C9 -82°	0.047
5	C1-C2-N3-C4 -180°; C2-N3-C4-S5 0°; N3-C4-N6-C7 0°; C4-N6-C7-C8 -180°; N6-C7-C8-C9 -89°	0.073